Bond dissociation enthalpies (computed, gas phase, 298.15 K, machine-learned potential, ±0.02 eV):

O=C(CC1CC1)OCS:

bond: radicals formed | bond dissociation enthalpy (eV)
C-H: O=C(CC1[CH]C1)OCS + hydrogen atom ([H]) | 4.723
C-H: O=C(C[C]1CC1)OCS + hydrogen atom ([H]) | 4.626
C-O: O=[C]CC1CC1 + [O]CS | 4.312
C-H: O=C(CC1CC1)O[CH]S + hydrogen atom ([H]) | 4.199
C-C: [CH2]C(=O)OCS + [CH]1CC1 | 4.108
C-C: O=[C]OCS + [CH2]C1CC1 | 3.966
C-H: O=C([CH]C1CC1)OCS + hydrogen atom ([H]) | 3.902
S-H: O=C(CC1CC1)OC[S] + hydrogen atom ([H]) | 3.808
C-O: [O]C(=O)CC1CC1 + [CH2]S | 3.603
C-S: [CH2]OC(=O)CC1CC1 + sulfanyl radical ([SH]) | 3.235

COc1nc(C)no1:

C-O: methoxy radical (C[O]) + Cc1n[c]on1 | 4.936
C-C: COc1n[c]no1 + methyl radical ([CH3]) | 4.900
C-H: [CH2]Oc1nc(C)no1 + hydrogen atom ([H]) | 4.361
C-H: [CH2]c1noc(OC)n1 + hydrogen atom ([H]) | 4.075
C-O: methyl radical ([CH3]) + Cc1noc([O])n1 | 2.898